# Bond strengths of C#CC(=O)C=CC=C (calculated, gas phase, 298.15 K, from a machine-learned potential, ±0.5 kcal/mol)

{"bond": "C-C", "radicals_formed": "[C]#C + C=CC=C[C]=O", "bond_dissociation_enthalpy_kcal_per_mol": 115.4}
{"bond": "C-C", "radicals_formed": "C#C[C]=O + [CH]=CC=C", "bond_dissociation_enthalpy_kcal_per_mol": 98.3}
{"bond": "C-C", "radicals_formed": "[CH]=CC(=O)C#C + vinyl radical, [CH]=C", "bond_dissociation_enthalpy_kcal_per_mol": 117.9}
{"bond": "C-H", "radicals_formed": "[C]#CC(=O)C=CC=C + hydrogen atom, [H]", "bond_dissociation_enthalpy_kcal_per_mol": 132.0}
{"bond": "C-H", "radicals_formed": "C#CC(=O)[C]=CC=C + hydrogen atom, [H]", "bond_dissociation_enthalpy_kcal_per_mol": 112.6}
{"bond": "C-H", "radicals_formed": "C#CC(=O)C=[C]C=C + hydrogen atom, [H]", "bond_dissociation_enthalpy_kcal_per_mol": 102.9}
{"bond": "C-H", "radicals_formed": "C#CC(=O)C=C[C]=C + hydrogen atom, [H]", "bond_dissociation_enthalpy_kcal_per_mol": 98.0}
{"bond": "C-H", "radicals_formed": "[CH]=CC=CC(=O)C#C + hydrogen atom, [H]", "bond_dissociation_enthalpy_kcal_per_mol": 112.1}